**Computed deprotonation enthalpies (gas phase, 298.15 K, machine-learned potential, ±2 kJ/mol)**

CN(C)c1c[nH]c2cc(-c3ccccc3)ccc12

ion formed: atom | deprotonation enthalpy (kJ/mol)
CN(C)c1c[n-]c2cc(-c3ccccc3)ccc12: N | 1448.5

CC(C)(CC(N)=O)C1CC1

CC(C)(CC([NH-])=O)C1CC1: N | 1501.8
CC(C)([CH-]C(N)=O)C1CC1: C | 1548.1